Computed electron affinities of radicals (gas phase, 298.15 K, from a machine-learned potential, ±0.02 eV)

| radical | anion | electron affinity (eV) |
| --- | --- | --- |
| C=C([O])CC#N | C=C([O-])CC#N | 2.439 |
| C=C(O)[CH]C#N | C=C(O)[CH-]C#N | 1.867 |
| CP(C)[C]1C(=O)NC1S | CP(C)[C-]1C(=O)NC1S | 2.284 |
| CP(C)C1C(=O)[N]C1S | CP(C)C1C(=O)[N-]C1S | 3.256 |
| CP(C)C1C(=O)NC1[S] | CP(C)C1C(=O)NC1[S-] | 2.634 |
| N[C](CO)C(=O)NCS | N[C-](CO)C(=O)NCS | 1.639 |
| NC(CO)C(=O)[N]CS | NC(CO)C(=O)[N-]CS | 3.605 |
| NC(CO)C(=O)NC[S] | NC(CO)C(=O)NC[S-] | 2.680 |
| [C]#CCC=CO | [C-]#CCC=CO | 3.501 |
| C#CCC=C[O] | C#CCC=C[O-] | 1.985 |
| COCC1[CH]C(=O)N1 | COCC1[CH-]C(=O)N1 | 1.886 |
| COCC1CC(=O)[N]1 | COCC1CC(=O)[N-]1 | 2.880 |